## Enthalpies of homolysis of CC(=O)Oc1cccc(C(=O)OCO)c1 (computed, isolated molecules, 298.15 K, ±3 kJ/mol)

bond: radicals formed | enthalpy of homolysis (kJ/mol)
- C-H: CC(=O)Oc1[c]c(C(=O)OCO)ccc1 + hydrogen atom, [H] | 481
- C-H: CC(=O)Oc1cc[c]c(C(=O)OCO)c1 + hydrogen atom, [H] | 479
- C-H: CC(=O)Oc1[c]ccc(C(=O)OCO)c1 + hydrogen atom, [H] | 476
- C-H: CC(=O)Oc1c[c]cc(C(=O)OCO)c1 + hydrogen atom, [H] | 474
- C-C: CC(=O)Oc1c[c]ccc1 + O=[C]OCO | 455
- O-H: CC(=O)Oc1cccc(C(=O)OC[O])c1 + hydrogen atom, [H] | 450
- C-O: [CH2]OC(=O)c1cccc(OC(C)=O)c1 + hydroxyl radical, [OH] | 421
- C-O: CC([O])=O + O=C(OCO)c1c[c]ccc1 | 419
- C-O: CC(=O)Oc1cccc([C]=O)c1 + [O]CO | 417
- C-H: [CH2]C(=O)Oc1cccc(C(=O)OCO)c1 + hydrogen atom, [H] | 413
- C-H: CC(=O)Oc1cccc(C(=O)O[CH]O)c1 + hydrogen atom, [H] | 410
- C-C: methyl radical, [CH3] + O=[C]Oc1cccc(C(=O)OCO)c1 | 392
- C-O: CC(=O)Oc1cccc(C([O])=O)c1 + [CH2]O | 391
- C-O: acetyl radical, C[C]=O + [O]c1cccc(C(=O)OCO)c1 | 324